Effects of one substituent (computed, gas phase, 298.15 K, ±2 kJ/mol)

**Bond dissociation enthalpy**

| substituent | molecule | product | bond dissociation enthalpy (kJ/mol) |
| --- | --- | --- | --- |
| tert-butyl | COc1ccc(C(C)(C)C)nn1 | COc1[c]cc(C(C)(C)C)nn1 + [H] | 470 |
| dimethylamino | COc1ccc(N(C)C)nn1 | COc1[c]cc(N(C)C)nn1 + [H] | 470 |
| isopropyl | COc1ccc(C(C)C)nn1 | COc1[c]cc(C(C)C)nn1 + [H] | 471 |
| ethyl | CCc1ccc(OC)nn1 | CCc1c[c]c(OC)nn1 + [H] | 471 |
| methyl | COc1ccc(C)nn1 | COc1[c]cc(C)nn1 + [H] | 471 |
| cyclopropyl | COc1ccc(C2CC2)nn1 | COc1[c]cc(C2CC2)nn1 + [H] | 471 |
| aminomethyl | COc1ccc(CN)nn1 | COc1[c]cc(CN)nn1 + [H] | 471 |
| benzyl | COc1ccc(Cc2ccccc2)nn1 | COc1[c]cc(Cc2ccccc2)nn1 + [H] | 471 |
| phenyl | COc1ccc(-c2ccccc2)nn1 | COc1[c]cc(-c2ccccc2)nn1 + [H] | 471 |
| H | COc1cccnn1 | COc1[c]ccnn1 + [H] | 472 |
| vinyl | C=Cc1ccc(OC)nn1 | C=Cc1c[c]c(OC)nn1 + [H] | 472 |
| amino | COc1ccc(N)nn1 | COc1[c]cc(N)nn1 + [H] | 472 |
| ethynyl | C#Cc1ccc(OC)nn1 | C#Cc1c[c]c(OC)nn1 + [H] | 472 |
| methylthio | COc1ccc(SC)nn1 | COc1[c]cc(SC)nn1 + [H] | 473 |
| methoxy | COc1ccc(OC)nn1 | COc1[c]cc(OC)nn1 + [H] | 473 |
| mercapto | COc1ccc(S)nn1 | COc1[c]cc(S)nn1 + [H] | 473 |
| acetyl | COc1ccc(C(C)=O)nn1 | COc1[c]cc(C(C)=O)nn1 + [H] | 473 |
| bromo | COc1ccc(Br)nn1 | COc1[c]cc(Br)nn1 + [H] | 473 |
| methoxycarbonyl | COC(=O)c1ccc(OC)nn1 | COC(=O)c1c[c]c(OC)nn1 + [H] | 474 |
| chloro | COc1ccc(Cl)nn1 | COc1[c]cc(Cl)nn1 + [H] | 474 |
| formyl | COc1ccc(C=O)nn1 | COc1[c]cc(C=O)nn1 + [H] | 474 |
| hydroxymethyl | COc1ccc(CO)nn1 | COc1[c]cc(CO)nn1 + [H] | 474 |
| acetoxy | COc1ccc(OC(C)=O)nn1 | COc1[c]cc(OC(C)=O)nn1 + [H] | 474 |
| acetamido | COc1ccc(NC(C)=O)nn1 | COc1[c]cc(NC(C)=O)nn1 + [H] | 474 |
| hydroxy | COc1ccc(O)nn1 | COc1[c]cc(O)nn1 + [H] | 474 |
| carbamoyl | COc1ccc(C(N)=O)nn1 | COc1[c]cc(C(N)=O)nn1 + [H] | 475 |
| fluoro | COc1ccc(F)nn1 | COc1[c]cc(F)nn1 + [H] | 475 |
| cyano | COc1ccc(C#N)nn1 | COc1[c]cc(C#N)nn1 + [H] | 475 |
| trifluoromethyl | COc1ccc(C(F)(F)F)nn1 | COc1[c]cc(C(F)(F)F)nn1 + [H] | 476 |
| methylsulfonyl | COc1ccc(S(C)(=O)=O)nn1 | COc1[c]cc(S(C)(=O)=O)nn1 + [H] | 476 |
| carboxy | COc1ccc(C(=O)O)nn1 | COc1[c]cc(C(=O)O)nn1 + [H] | 477 |
| nitro | COc1ccc([N+](=O)[O-])nn1 | COc1[c]cc([N+](=O)[O-])nn1 + [H] | 477 |

| substituent | molecule | product | bond dissociation enthalpy (kJ/mol) |
| --- | --- | --- | --- |
| formyl | NCOC(=O)C(O)C=O | NCO[C]=O + O=C[CH]O | 289 |
| acetyl | CC(=O)C(O)C(=O)OCN | CC(=O)[CH]O + NCO[C]=O | 296 |
| methoxycarbonyl | COC(=O)C(O)C(=O)OCN | COC(=O)[CH]O + NCO[C]=O | 306 |
| carboxy | NCOC(=O)C(O)C(=O)O | NCO[C]=O + O=C(O)[CH]O | 310 |
| vinyl | C=CC(O)C(=O)OCN | C=C[CH]O + NCO[C]=O | 312 |
| ethynyl | C#CC(O)C(=O)OCN | C#C[CH]O + NCO[C]=O | 313 |
| nitro | NCOC(=O)C(O)[N+](=O)[O-] | NCO[C]=O + O=[N+]([O-])[CH]O | 318 |
| phenyl | NCOC(=O)C(O)c1ccccc1 | NCO[C]=O + O[CH]c1ccccc1 | 323 |
| carbamoyl | NCOC(=O)C(O)C(N)=O | NCO[C]=O + NC(=O)[CH]O | 323 |
| cyano | N#CC(O)C(=O)OCN | N#C[CH]O + NCO[C]=O | 324 |
| methylsulfonyl | CS(=O)(=O)C(O)C(=O)OCN | CS(=O)(=O)[CH]O + NCO[C]=O | 351 |
| acetamido | CC(=O)NC(O)C(=O)OCN | CC(=O)N[CH]O + NCO[C]=O | 352 |
| mercapto | NCOC(=O)C(O)S | NCO[C]=O + O[CH]S | 353 |
| methylthio | CSC(O)C(=O)OCN | CS[CH]O + NCO[C]=O | 358 |
| dimethylamino | CN(C)C(O)C(=O)OCN | CN(C)[CH]O + NCO[C]=O | 361 |
| trifluoromethyl | NCOC(=O)C(O)C(F)(F)F | NCO[C]=O + O[CH]C(F)(F)F | 363 |
| acetoxy | CC(=O)OC(O)C(=O)OCN | CC(=O)O[CH]O + NCO[C]=O | 364 |
| chloro | NCOC(=O)C(O)Cl | NCO[C]=O + O[CH]Cl | 364 |
| amino | NCOC(=O)C(N)O | NCO[C]=O + N[CH]O | 365 |
| methoxy | COC(O)C(=O)OCN | CO[CH]O + NCO[C]=O | 368 |
| cyclopropyl | NCOC(=O)C(O)C1CC1 | NCO[C]=O + O[CH]C1CC1 | 369 |
| bromo | NCOC(=O)C(O)Br | NCO[C]=O + O[CH]Br | 369 |
| aminomethyl | NCOC(=O)C(O)CN | NCO[C]=O + NC[CH]O | 370 |
| tert-butyl | CC(C)(C)C(O)C(=O)OCN | CC(C)(C)[CH]O + NCO[C]=O | 372 |
| hydroxymethyl | NCOC(=O)C(O)CO | NCO[C]=O + O[CH]CO | 374 |
| hydroxy | NCOC(=O)C(O)O | NCO[C]=O + O[CH]O | 374 |
| fluoro | NCOC(=O)C(O)F | NCO[C]=O + O[CH]F | 375 |
| benzyl | NCOC(=O)C(O)Cc1ccccc1 | NCO[C]=O + O[CH]Cc1ccccc1 | 375 |
| H | NCOC(=O)CO | NCO[C]=O + [CH2]O | 375 |
| isopropyl | CC(C)C(O)C(=O)OCN | CC(C)[CH]O + NCO[C]=O | 377 |
| methyl | CC(O)C(=O)OCN | C[CH]O + NCO[C]=O | 378 |
| ethyl | CCC(O)C(=O)OCN | CC[CH]O + NCO[C]=O | 382 |

**Proton affinity**

| substituent | molecule | product | proton affinity (kJ/mol) |
| --- | --- | --- | --- |
| nitro | O=[N+]([O-])CNCC(F)(F)F | O=[N+]([O-])C[NH2+]CC(F)(F)F | 801 |
| cyano | N#CCNCC(F)(F)F | N#CC[NH2+]CC(F)(F)F | 818 |
| fluoro | FCNCC(F)(F)F | FC[NH2+]CC(F)(F)F | 822 |
| bromo | FC(F)(F)CNCBr | FC(F)(F)C[NH2+]CBr | 828 |
| chloro | FC(F)(F)CNCCl | FC(F)(F)C[NH2+]CCl | 829 |
| trifluoromethyl | FC(F)(F)CNCC(F)(F)F | FC(F)(F)C[NH2+]CC(F)(F)F | 835 |
| methylsulfonyl | CS(=O)(=O)CNCC(F)(F)F | CS(=O)(=O)C[NH2+]CC(F)(F)F | 852 |
| hydroxy | OCNCC(F)(F)F | OC[NH2+]CC(F)(F)F | 866 |
| mercapto | FC(F)(F)CNCS | FC(F)(F)C[NH2+]CS | 866 |
| acetoxy | CC(=O)OCNCC(F)(F)F | CC(=O)OC[NH2+]CC(F)(F)F | 871 |
| formyl | O=CCNCC(F)(F)F | O=CC[NH2+]CC(F)(F)F | 873 |
| ethynyl | C#CCNCC(F)(F)F | C#CC[NH2+]CC(F)(F)F | 874 |
| carboxy | O=C(O)CNCC(F)(F)F | O=C(O)C[NH2+]CC(F)(F)F | 874 |
| methoxy | COCNCC(F)(F)F | COC[NH2+]CC(F)(F)F | 875 |
| methylthio | CSCNCC(F)(F)F | CSC[NH2+]CC(F)(F)F | 880 |
| H | CNCC(F)(F)F | C[NH2+]CC(F)(F)F | 882 |
| methoxycarbonyl | COC(=O)CNCC(F)(F)F | COC(=O)C[NH2+]CC(F)(F)F | 890 |
| vinyl | C=CCNCC(F)(F)F | C=CC[NH2+]CC(F)(F)F | 892 |
| acetyl | CC(=O)CNCC(F)(F)F | CC(=O)C[NH2+]CC(F)(F)F | 893 |
| methyl | CCNCC(F)(F)F | CC[NH2+]CC(F)(F)F | 895 |
| carbamoyl | NC(=O)CNCC(F)(F)F | NC(=O)C[NH2+]CC(F)(F)F | 897 |
| dimethylamino | CN(C)CNCC(F)(F)F | CN(C)C[NH2+]CC(F)(F)F | 901 |
| ethyl | CCCNCC(F)(F)F | CCC[NH2+]CC(F)(F)F | 901 |
| amino | NCNCC(F)(F)F | NC[NH2+]CC(F)(F)F | 902 |
| hydroxymethyl | OCCNCC(F)(F)F | OCC[NH2+]CC(F)(F)F | 905 |
| cyclopropyl | FC(F)(F)CNCC1CC1 | FC(F)(F)C[NH2+]CC1CC1 | 905 |
| isopropyl | CC(C)CNCC(F)(F)F | CC(C)C[NH2+]CC(F)(F)F | 906 |
| phenyl | FC(F)(F)CNCc1ccccc1 | FC(F)(F)C[NH2+]Cc1ccccc1 | 906 |
| acetamido | CC(=O)NCNCC(F)(F)F | CC(=O)NC[NH2+]CC(F)(F)F | 908 |
| tert-butyl | CC(C)(C)CNCC(F)(F)F | CC(C)(C)C[NH2+]CC(F)(F)F | 910 |
| benzyl | FC(F)(F)CNCCc1ccccc1 | FC(F)(F)C[NH2+]CCc1ccccc1 | 917 |
| aminomethyl | NCCNCC(F)(F)F | NCC[NH2+]CC(F)(F)F | 928 |